Enthalpies of homolysis, calculated (gas phase, 298.15 K, ±0.5 kcal/mol)

COC(=O)CC(=O)NCN(C)C

bond	radicals formed	enthalpy of homolysis (kcal/mol)
C-N	[CH2]NC(=O)CC(=O)OC + C[N]C	75.6
C-N	C[N]CNC(=O)CC(=O)OC + [CH3]	80.6
C-C	[CH2]C(=O)OC + CN(C)CN[C]=O	84.3
C-O	[CH3] + CN(C)CNC(=O)CC([O])=O	89.8
C-C	CO[C]=O + [CH2]C(=O)NCN(C)C	91.2
C-H	COC(=O)CC(=O)N[CH]N(C)C + [H]	92.3
C-H	[CH2]N(C)CNC(=O)CC(=O)OC + [H]	92.8
C-H	COC(=O)[CH]C(=O)NCN(C)C + [H]	92.8
C-N	COC(=O)CC([NH])=O + [CH2]N(C)C	93.2
C-H	[CH2]OC(=O)CC(=O)NCN(C)C + [H]	99.9
C-N	COC(=O)C[C]=O + CN(C)C[NH]	100.7
C-O	C[O] + CN(C)CNC(=O)C[C]=O	101.7
N-H	COC(=O)CC(=O)[N]CN(C)C + [H]	108.9

COC(=O)COC(=O)C(N)Br

bond	radicals formed	enthalpy of homolysis (kcal/mol)
C-Br	COC(=O)COC(=O)[CH]N + [Br]	53.0
C-N	COC(=O)COC(=O)[CH]Br + [NH2]	85.2
C-O	[CH2]C(=O)OC + NC(Br)C([O])=O	86.1
C-H	COC(=O)COC(=O)[C](N)Br + [H]	87.1
C-C	COC(=O)CO[C]=O + N[CH]Br	89.9
C-O	[CH3] + NC(Br)C(=O)OCC([O])=O	90.3
C-C	CO[C]=O + [CH2]OC(=O)C(N)Br	91.0
C-H	COC(=O)[CH]OC(=O)C(N)Br + [H]	97.3
C-H	[CH2]OC(=O)COC(=O)C(N)Br + [H]	100.8
C-O	C[O] + NC(Br)C(=O)OC[C]=O	101.1
C-O	COC(=O)C[O] + NC(Br)[C]=O	103.0
N-H	COC(=O)COC(=O)C([NH])Br + [H]	104.5

O=c1cc(-c2ccc([N+](=O)[O-])cc2)[nH]c(=O)[nH]1

bond	radicals formed	enthalpy of homolysis (kcal/mol)
C-N	O=c1cc(-c2cc[c]cc2)[nH]c(=O)[nH]1 + O=[N+][O-]	71.9
N-H	O=C1C=C(c2ccc([N+](=O)[O-])cc2)[N]C(=O)N1 + [H]	100.2
C-H	O=c1cc(-c2[c]cc([N+](=O)[O-])cc2)[nH]c(=O)[nH]1 + [H]	112.9
C-H	O=c1cc(-c2c[c]c([N+](=O)[O-])cc2)[nH]c(=O)[nH]1 + [H]	116.1
C-C	O=c1c[c][nH]c(=O)[nH]1 + O=[N+]([O-])c1cc[c]cc1	118.7
C-H	O=c1[c]c(-c2ccc([N+](=O)[O-])cc2)[nH]c(=O)[nH]1 + [H]	119.8
N-H	O=C1C=C(c2ccc([N+](=O)[O-])cc2)NC(=O)[N]1 + [H]	121.9

C=CCC=CCO

bond	radicals formed	enthalpy of homolysis (kcal/mol)
C-H	C=C[CH]C=CCO + [H]	77.4
C-O	[CH2]C=CCC=C + [OH]	79.4
C-H	C=CCC=C[CH]O + [H]	80.4
C-C	[CH]=C + [CH2]C=CCO	85.8
C-C	[CH2]C=C + [CH]=CCO	86.5
C-C	[CH]=CCC=C + [CH2]O	97.9
O-H	C=CCC=CC[O] + [H]	105.7
C-H	C=[C]CC=CCO + [H]	108.1
C-H	C=CC[C]=CCO + [H]	108.6
C-H	C=CCC=[C]CO + [H]	109.9
C-H	[CH]=CCC=CCO + [H]	111.2

C=CCC=CC(=O)CSC

bond	radicals formed	enthalpy of homolysis (kcal/mol)
C-S	[CH2]C(=O)C=CCC=C + C[S]	68.4
C-H	C=C[CH]C=CC(=O)CSC + [H]	73.1
C-S	C=CCC=CC(=O)C[S] + [CH3]	75.2
C-C	C=CCC=C[C]=O + [CH2]SC	76.2
C-C	[CH]=C + [CH2]C=CC(=O)CSC	82.8
C-H	C=CCC=CC(=O)[CH]SC + [H]	84.3
C-C	[CH2]C=C + [CH]=CC(=O)CSC	87.1
C-H	[CH2]SCC(=O)C=CCC=C + [H]	94.5
C-C	[CH]=CCC=C + CSC[C]=O	97.8
C-H	C=CC[C]=CC(=O)CSC + [H]	108.5
C-H	C=[C]CC=CC(=O)CSC + [H]	108.5
C-H	C=CCC=[C]C(=O)CSC + [H]	109.7
C-H	[CH]=CCC=CC(=O)CSC + [H]	111.6

COCCC(=O)ON=COC(F)(F)F

bond	radicals formed	enthalpy of homolysis (kcal/mol)
N-O	COCCC([O])=O + [N]=COC(F)(F)F	53.5
C-O	COCC[C]=O + [O]N=COC(F)(F)F	77.2
C-O	COCCC(=O)ON=C[O] + F[C](F)F	78.9
C-C	[CH2]OC + [CH2]C(=O)ON=COC(F)(F)F	83.2
C-O	[CH3] + [O]CCC(=O)ON=COC(F)(F)F	84.7
C-O	C[O] + [CH2]CC(=O)ON=COC(F)(F)F	85.9
C-C	[CH2]COC + O=[C]ON=COC(F)(F)F	93.6
C-H	COC[CH]C(=O)ON=COC(F)(F)F + [H]	95.3
C-H	CO[CH]CC(=O)ON=COC(F)(F)F + [H]	95.8
C-H	[CH2]OCCC(=O)ON=COC(F)(F)F + [H]	96.9
C-O	[CH]=NOC(=O)CCOC + [O]C(F)(F)F	103.4
C-H	COCCC(=O)ON=[C]OC(F)(F)F + [H]	109.6
C-F	COCCC(=O)ON=CO[C](F)F + [F]	127.8

O=S(=O)(NCBr)c1cccc(CO)c1

bond	radicals formed	enthalpy of homolysis (kcal/mol)
C-Br	[CH2]NS(=O)(=O)c1cccc(CO)c1 + [Br]	67.0
N-S	O=[S](=O)c1cccc(CO)c1 + [NH]CBr	74.4
C-O	[CH2]c1cccc(S(=O)(=O)NCBr)c1 + [OH]	81.4
C-H	O=S(=O)(NCBr)c1cccc([CH]O)c1 + [H]	82.5
C-S	O=[S](=O)NCBr + OCc1c[c]ccc1	86.0
C-N	[NH]S(=O)(=O)c1cccc(CO)c1 + [CH2]Br	89.8
C-H	O=S(=O)(N[CH]Br)c1cccc(CO)c1 + [H]	96.4
C-C	O=S(=O)(NCBr)c1c[c]ccc1 + [CH2]O	99.8
N-H	O=S(=O)([N]CBr)c1cccc(CO)c1 + [H]	105.1
O-H	[O]Cc1cccc(S(=O)(=O)NCBr)c1 + [H]	105.3
C-H	O=S(=O)(NCBr)c1c[c]cc(CO)c1 + [H]	113.2
C-H	O=S(=O)(NCBr)c1cc[c]c(CO)c1 + [H]	113.9
C-H	O=S(=O)(NCBr)c1[c]c(CO)ccc1 + [H]	114.1
C-H	O=S(=O)(NCBr)c1[c]ccc(CO)c1 + [H]	115.1

CSc1cc(C(C)C)ccn1

bond	radicals formed	enthalpy of homolysis (kcal/mol)
C-S	[CH3] + CC(C)c1ccnc([S])c1	73.8
C-C	C[CH]c1ccnc(SC)c1 + [CH3]	77.6
C-S	C[S] + CC(C)c1c[c]ncc1	84.5
C-H	CSc1cc([C](C)C)ccn1 + [H]	87.2
C-H	[CH2]Sc1cc(C(C)C)ccn1 + [H]	94.5
C-C	CSc1c[c]ccn1 + C[CH]C	101.2
C-H	[CH2]C(C)c1ccnc(SC)c1 + [H]	101.7
C-H	CSc1cc(C(C)C)c[c]n1 + [H]	107.6
C-H	CSc1[c]c(C(C)C)ccn1 + [H]	113.0
C-H	CSc1cc(C(C)C)[c]cn1 + [H]	113.4